**Bond lengths and angles of CC#C/C=C\C(=O)OCC, calculated (gas phase, atoms numbered as in the SMILES, hydrogens last)**

bond: length (Å)
C1-C2: 1.457
C2#C3: 1.209
C3-C4: 1.418
C4=C5: 1.344
C5-C6: 1.475
C6=O7: 1.205
C6-O8: 1.348
O8-C9: 1.437
C9-C10: 1.507

angle: value (degrees)
C1-C2-C3: 176.9
C2-C3-C4: 176.2
C3-C4-C5: 126.7
C4-C5-C6: 124.1
C5-C6-O7: 126.6
C5-C6-O8: 109.9
O7-C6-O8: 123.5
C6-O8-C9: 114.7
O8-C9-C10: 107.2